Reaction enthalpies from bond strengths (computed, isolated molecules, 298.15 K, bond dissociation enthalpies in kJ/mol, from a machine-learned potential, ±3 kJ/mol)

COC(=O)COC(=O)CC(=O)OC + ClCl → COC(=O)Cl + COC(=O)CC(=O)OCCl; broken C-C in COC(=O)COC(=O)CC(=O)OC 383, Cl-Cl in ClCl 242; formed C-Cl in COC(=O)Cl 360, C-Cl in COC(=O)CC(=O)OCCl 345; ΔH 625 - 705 = -80 kJ/mol